Electron affinities of radicals, calculated (isolated molecules, 298.15 K, machine-learned potential, ±0.5 kcal/mol)

radical: anion; electron affinity (kcal/mol)
[CH2]C(=O)Nc1cccc(N)n1: [CH2-]C(=O)Nc1cccc(N)n1; 45.1
[CH2]C(=O)Nc1cccc(F)n1: [CH2-]C(=O)Nc1cccc(F)n1; 50.8
CC(=O)Nc1cccc([NH])n1: CC(=O)Nc1cccc([NH-])n1; 51.5
[CH2]C(=O)Nc1cccc(Cl)n1: [CH2-]C(=O)Nc1cccc(Cl)n1; 51.7
CC(=O)[N]c1cccc(N)n1: CC(=O)[N-]c1cccc(N)n1; 60.8
CC(=O)[N]c1cccc(F)n1: CC(=O)[N-]c1cccc(F)n1; 72.2
CC(=O)[N]c1cccc(Cl)n1: CC(=O)[N-]c1cccc(Cl)n1; 73.8